# Bond dissociation enthalpies, computed (isolated molecules, 298.15 K, from a machine-learned potential, ±2 kJ/mol)

## C[Si](C)(C)C(O)CCCO

{"bond": "C-Si", "radicals_formed": "methyl radical ([CH3]) + C[Si](C)C(O)CCCO", "bond_dissociation_enthalpy_kj_per_mol": 390}
{"bond": "C-Si", "radicals_formed": "C[Si](C)C + O[CH]CCCO", "bond_dissociation_enthalpy_kj_per_mol": 345}
{"bond": "C-O", "radicals_formed": "C[Si](C)(C)[CH]CCCO + hydroxyl radical ([OH])", "bond_dissociation_enthalpy_kj_per_mol": 380}
{"bond": "C-C", "radicals_formed": "C[Si](C)(C)[CH]O + [CH2]CCO", "bond_dissociation_enthalpy_kj_per_mol": 344}
{"bond": "C-C", "radicals_formed": "[CH2]C(O)[Si](C)(C)C + [CH2]CO", "bond_dissociation_enthalpy_kj_per_mol": 369}
{"bond": "C-C", "radicals_formed": "[CH2]CC(O)[Si](C)(C)C + [CH2]O", "bond_dissociation_enthalpy_kj_per_mol": 366}
{"bond": "C-O", "radicals_formed": "[CH2]CCC(O)[Si](C)(C)C + hydroxyl radical ([OH])", "bond_dissociation_enthalpy_kj_per_mol": 399}
{"bond": "C-H", "radicals_formed": "[CH2][Si](C)(C)C(O)CCCO + hydrogen atom ([H])", "bond_dissociation_enthalpy_kj_per_mol": 423}
{"bond": "C-H", "radicals_formed": "C[Si](C)(C)[C](O)CCCO + hydrogen atom ([H])", "bond_dissociation_enthalpy_kj_per_mol": 368}
{"bond": "O-H", "radicals_formed": "C[Si](C)(C)C([O])CCCO + hydrogen atom ([H])", "bond_dissociation_enthalpy_kj_per_mol": 394}
{"bond": "C-H", "radicals_formed": "C[Si](C)(C)C(O)[CH]CCO + hydrogen atom ([H])", "bond_dissociation_enthalpy_kj_per_mol": 407}
{"bond": "C-H", "radicals_formed": "C[Si](C)(C)C(O)C[CH]CO + hydrogen atom ([H])", "bond_dissociation_enthalpy_kj_per_mol": 411}
{"bond": "C-H", "radicals_formed": "C[Si](C)(C)C(O)CC[CH]O + hydrogen atom ([H])", "bond_dissociation_enthalpy_kj_per_mol": 394}
{"bond": "O-H", "radicals_formed": "C[Si](C)(C)C(O)CCC[O] + hydrogen atom ([H])", "bond_dissociation_enthalpy_kj_per_mol": 439}

## CC(O)C(=O)OCC#N

{"bond": "C-C", "radicals_formed": "methyl radical ([CH3]) + N#CCOC(=O)[CH]O", "bond_dissociation_enthalpy_kj_per_mol": 318}
{"bond": "C-O", "radicals_formed": "C[CH]C(=O)OCC#N + hydroxyl radical ([OH])", "bond_dissociation_enthalpy_kj_per_mol": 369}
{"bond": "C-C", "radicals_formed": "C[CH]O + N#CCO[C]=O", "bond_dissociation_enthalpy_kj_per_mol": 383}
{"bond": "C-O", "radicals_formed": "CC(O)[C]=O + N#CC[O]", "bond_dissociation_enthalpy_kj_per_mol": 421}
{"bond": "C-O", "radicals_formed": "CC(O)C([O])=O + [CH2]C#N", "bond_dissociation_enthalpy_kj_per_mol": 327}
{"bond": "C-C", "radicals_formed": "[CH2]OC(=O)C(C)O + [C]#N", "bond_dissociation_enthalpy_kj_per_mol": 477}
{"bond": "C-H", "radicals_formed": "[CH2]C(O)C(=O)OCC#N + hydrogen atom ([H])", "bond_dissociation_enthalpy_kj_per_mol": 432}
{"bond": "C-H", "radicals_formed": "C[C](O)C(=O)OCC#N + hydrogen atom ([H])", "bond_dissociation_enthalpy_kj_per_mol": 340}
{"bond": "O-H", "radicals_formed": "CC([O])C(=O)OCC#N + hydrogen atom ([H])", "bond_dissociation_enthalpy_kj_per_mol": 458}
{"bond": "C-H", "radicals_formed": "CC(O)C(=O)O[CH]C#N + hydrogen atom ([H])", "bond_dissociation_enthalpy_kj_per_mol": 381}

## COP(C)(=O)OCCC(=O)O

{"bond": "C-O", "radicals_formed": "methyl radical ([CH3]) + CP([O])(=O)OCCC(=O)O", "bond_dissociation_enthalpy_kj_per_mol": 390}
{"bond": "O-P", "radicals_formed": "methoxy radical (C[O]) + C[P](=O)OCCC(=O)O", "bond_dissociation_enthalpy_kj_per_mol": 466}
{"bond": "C-P", "radicals_formed": "CO[P](=O)OCCC(=O)O + methyl radical ([CH3])", "bond_dissociation_enthalpy_kj_per_mol": 399}
{"bond": "O-P", "radicals_formed": "CO[P](C)=O + [O]CCC(=O)O", "bond_dissociation_enthalpy_kj_per_mol": 468}
{"bond": "C-O", "radicals_formed": "COP(C)([O])=O + [CH2]CC(=O)O", "bond_dissociation_enthalpy_kj_per_mol": 389}
{"bond": "C-C", "radicals_formed": "[CH2]OP(C)(=O)OC + [CH2]C(=O)O", "bond_dissociation_enthalpy_kj_per_mol": 363}
{"bond": "C-C", "radicals_formed": "[CH2]COP(C)(=O)OC + O=[C]O", "bond_dissociation_enthalpy_kj_per_mol": 396}
{"bond": "C-O", "radicals_formed": "COP(C)(=O)OCC[C]=O + hydroxyl radical ([OH])", "bond_dissociation_enthalpy_kj_per_mol": 464}
{"bond": "C-H", "radicals_formed": "[CH2]OP(C)(=O)OCCC(=O)O + hydrogen atom ([H])", "bond_dissociation_enthalpy_kj_per_mol": 416}
{"bond": "C-H", "radicals_formed": "[CH2]P(=O)(OC)OCCC(=O)O + hydrogen atom ([H])", "bond_dissociation_enthalpy_kj_per_mol": 434}
{"bond": "C-H", "radicals_formed": "COP(C)(=O)O[CH]CC(=O)O + hydrogen atom ([H])", "bond_dissociation_enthalpy_kj_per_mol": 409}
{"bond": "C-H", "radicals_formed": "COP(C)(=O)OC[CH]C(=O)O + hydrogen atom ([H])", "bond_dissociation_enthalpy_kj_per_mol": 407}
{"bond": "O-H", "radicals_formed": "COP(C)(=O)OCCC([O])=O + hydrogen atom ([H])", "bond_dissociation_enthalpy_kj_per_mol": 464}

## CS(=O)(=O)CC(=O)OC(=O)CF

{"bond": "C-S", "radicals_formed": "methyl radical ([CH3]) + O=C(CF)OC(=O)C[S](=O)=O", "bond_dissociation_enthalpy_kj_per_mol": 307}
{"bond": "C-S", "radicals_formed": "C[S](=O)=O + [CH2]C(=O)OC(=O)CF", "bond_dissociation_enthalpy_kj_per_mol": 267}
{"bond": "C-C", "radicals_formed": "[CH2]S(C)(=O)=O + O=[C]OC(=O)CF", "bond_dissociation_enthalpy_kj_per_mol": 376}
{"bond": "C-O", "radicals_formed": "CS(=O)(=O)C[C]=O + [O]C(=O)CF", "bond_dissociation_enthalpy_kj_per_mol": 384}
{"bond": "C-O", "radicals_formed": "CS(=O)(=O)CC([O])=O + O=[C]CF", "bond_dissociation_enthalpy_kj_per_mol": 379}
{"bond": "C-C", "radicals_formed": "CS(=O)(=O)CC(=O)O[C]=O + [CH2]F", "bond_dissociation_enthalpy_kj_per_mol": 369}
{"bond": "C-F", "radicals_formed": "[CH2]C(=O)OC(=O)CS(C)(=O)=O + fluorine atom ([F])", "bond_dissociation_enthalpy_kj_per_mol": 431}
{"bond": "C-H", "radicals_formed": "[CH2]S(=O)(=O)CC(=O)OC(=O)CF + hydrogen atom ([H])", "bond_dissociation_enthalpy_kj_per_mol": 440}
{"bond": "C-H", "radicals_formed": "CS(=O)(=O)[CH]C(=O)OC(=O)CF + hydrogen atom ([H])", "bond_dissociation_enthalpy_kj_per_mol": 410}
{"bond": "C-H", "radicals_formed": "CS(=O)(=O)CC(=O)OC(=O)[CH]F + hydrogen atom ([H])", "bond_dissociation_enthalpy_kj_per_mol": 387}